Bonds broken and formed (calculated, isolated molecules, 298.15 K, bond dissociation enthalpies in kJ/mol, from a machine-learned potential, ±2 kJ/mol)

Cc1nccn1C(C)C + hydrogen, [H][H] -> Cc1ncc[nH]1 + propane, CCC: ΔH -38.8 kJ/mol
  broken: N-C in Cc1nccn1C(C)C 327.2, H-H in hydrogen, [H][H] 435.4
  formed: N-H in Cc1ncc[nH]1 389.6, C-H in propane, CCC 411.8